Enthalpies of isomers (computed, isolated molecules, 298.15 K, machine-learned potential, ±1 kJ/mol)

C7H12O5:

isomer: enthalpy above the lowest of these (kJ/mol)
CC(=O)OC[C@@H](O)[C@H](O)C(C)=O: 0.0
CC(=O)OC[C@@H](O)[C@@H](O)C(C)=O: 1.3

C12H19N3O:

c1cc(C[C@@]23COCC[C@H]2CCCN3)n[nH]1: 0.0
c1cc(C[C@@]23COCC[C@@H]2CCCN3)n[nH]1: 16.5